Reaction thermochemistry (computed, isolated molecules, 298.15 K, from a machine-learned potential, ±0.8 kcal/mol)

reaction	type	heat of reaction (kcal/mol)	Gibbs energy of reaction (kcal/mol)
CC(O)CCc1cccc(C(C)(C)C)c1 -> C=CCCc1cccc(C(C)(C)C)c1 + water, O	reverse of the addition of water to the C=C bond	13.1	1.5